Calculated conformers of O=C(CS)SCF (gas phase, atoms numbered as in the SMILES, hydrogens last, machine-learned potential, ±0.4 kJ/mol)

conformer: shape | energy above the lowest (kJ/mol)
1: O1-C2-C3-S4 78°; C2-C3-S4-H10 -61°; O1-C2-S5-C6 0°; C2-S5-C6-F7 91° | 0.00
2: O1-C2-C3-S4 93°; C2-C3-S4-H10 68°; O1-C2-S5-C6 0°; C2-S5-C6-F7 90° | 2.20
3: O1-C2-C3-S4 91°; C2-C3-S4-H10 68°; O1-C2-S5-C6 -4°; C2-S5-C6-F7 -177° | 13.34